## Conformers, calculated (gas phase, atoms numbered as in the SMILES, hydrogens last, ±0.004 eV)

### CCOc1cccc2c1NCC[C@@]1(N(C)C)CSCC[C@H]21

{"conformer": "1", "shape": "C1-C2-O3-C4 179°; C2-O3-C4-C5 1°; C12-C13-N14-C15 56°", "relative_energy_ev": 0.000}
{"conformer": "2", "shape": "C1-C2-O3-C4 77°; C2-O3-C4-C5 6°; C12-C13-N14-C15 -50°; C12 on C13 equatorial; N14 on C13 axial; C8 on C21 equatorial", "relative_energy_ev": 0.038}
{"conformer": "3", "shape": "C1-C2-O3-C4 -79°; C2-O3-C4-C5 -3°; C12-C13-N14-C15 56°", "relative_energy_ev": 0.054}
{"conformer": "4", "shape": "C1-C2-O3-C4 74°; C2-O3-C4-C5 -98°; C12-C13-N14-C15 57°", "relative_energy_ev": 0.109}
{"conformer": "5", "shape": "C1-C2-O3-C4 178°; C2-O3-C4-C5 1°; C12-C13-N14-C15 71°; C12 on C13 equatorial; N14 on C13 axial; C8 on C21 equatorial", "relative_energy_ev": 0.143}

### COc1ccc(C(=O)/C=C/[C@@H](O)CCl)cc1

{"conformer": "1", "shape": "C1-O2-C3-C4 180°; C5-C6-C7-O8 5°; C6-C7-C9-C10 -172°; C9-C10-C11-O12 -3°; C10-C11-O12-H25 175°", "relative_energy_ev": 0.000}
{"conformer": "2", "shape": "C1-O2-C3-C4 -180°; C5-C6-C7-O8 -8°; C6-C7-C9-C10 173°; C9-C10-C11-O12 -3°; C10-C11-O12-H25 176°", "relative_energy_ev": 0.001}
{"conformer": "3", "shape": "C1-O2-C3-C4 180°; C5-C6-C7-O8 -170°; C6-C7-C9-C10 -170°; C9-C10-C11-O12 -3°; C10-C11-O12-H25 176°", "relative_energy_ev": 0.003}
{"conformer": "4", "shape": "C1-O2-C3-C4 0°; C5-C6-C7-O8 171°; C6-C7-C9-C10 173°; C9-C10-C11-O12 4°; C10-C11-O12-H25 74°", "relative_energy_ev": 0.040}
{"conformer": "5", "shape": "C1-O2-C3-C4 -1°; C5-C6-C7-O8 11°; C6-C7-C9-C10 -172°; C9-C10-C11-O12 6°; C10-C11-O12-H25 72°", "relative_energy_ev": 0.041}